**Computed enthalpies of homolysis of CC(=O)NC(O)C(=O)OCO (gas phase, 298.15 K, from a machine-learned potential, ±2 kJ/mol)**

bond,radicals formed,enthalpy of homolysis (kJ/mol)
N-H,CC(=O)[N]C(O)C(=O)OCO + [H],459.9
O-H,CC(=O)NC([O])C(=O)OCO + [H],457.8
O-H,CC(=O)NC(O)C(=O)OC[O] + [H],450.3
C-H,[CH2]C(=O)NC(O)C(=O)OCO + [H],419.8
C-O,[CH2]OC(=O)C(O)NC(C)=O + [OH],419.6
C-O,CC(=O)NC(O)[C]=O + [O]CO,418.8
C-H,CC(=O)NC(O)C(=O)O[CH]O + [H],414.4
C-N,C[C]=O + [NH]C(O)C(=O)OCO,408.0
C-O,CC(=O)NC(O)C([O])=O + [CH2]O,394.1
C-C,[CH3] + O=[C]NC(O)C(=O)OCO,380.0
C-C,CC(=O)N[CH]O + O=[C]OCO,356.4
C-H,CC(=O)N[C](O)C(=O)OCO + [H],355.8
C-N,CC([NH])=O + O=C([CH]O)OCO,345.9
C-O,CC(=O)N[CH]C(=O)OCO + [OH],338.2